**Calculated effects of one substituent (isolated molecules, 298.15 K, machine-learned potential, ±0.7 kcal/mol)**

Bond dissociation enthalpy:

substituent,molecule,product,bond dissociation enthalpy (kcal/mol)
2-hydroxyethyl,O=CNC(=S)NCCO,O=CN[C]=S + [NH]CCO,96.6
2-furyl,O=CNC(=S)Nc1ccco1,O=CN[C]=S + [NH]c1ccco1,71.1
H,NC(=S)NC=O,[NH2] + O=CN[C]=S,98.9
methylsulfonyl,CS(=O)(=O)NC(=S)NC=O,CS([NH])(=O)=O + O=CN[C]=S,89.6
fluoromethyl,O=CNC(=S)NCF,O=CN[C]=S + [NH]CF,94.5
formyl,O=CNC(=S)NC=O,[NH]C=O + O=CN[C]=S,99.2

Esterification with methanol with CO:

substituent,molecule,product,reaction enthalpy (kcal/mol)
4-fluorophenyl,N#CNC(C(=O)O)c1ccc(F)cc1,COC(=O)C(NC#N)c1ccc(F)cc1 + O,-5.7
2-furyl,N#CNC(C(=O)O)c1ccco1,COC(=O)C(NC#N)c1ccco1 + O,-4.6
aminomethyl,N#CNC(CN)C(=O)O,COC(=O)C(CN)NC#N + O,-3.6
trifluoromethoxy,N#CNC(OC(F)(F)F)C(=O)O,COC(=O)C(NC#N)OC(F)(F)F + O,-5.6
H,N#CNCC(=O)O,COC(=O)CNC#N + O,-5.5
4-cyanophenyl,N#CNC(C(=O)O)c1ccc(C#N)cc1,COC(=O)C(NC#N)c1ccc(C#N)cc1 + O,-6.0

Proton affinity:

substituent,molecule,product,proton affinity (kcal/mol)
methylsulfonyl,CC(C)(C)c1cccc(C(=O)OCS(C)(=O)=O)c1,CC(C)(C)c1cccc(C(=O)[OH+]CS(C)(=O)=O)c1,184.8
methyl,CCOC(=O)c1cccc(C(C)(C)C)c1,CC[OH+]C(=O)c1cccc(C(C)(C)C)c1,186.8
isopropyl,CC(C)COC(=O)c1cccc(C(C)(C)C)c1,CC(C)C[OH+]C(=O)c1cccc(C(C)(C)C)c1,188.6
hydroxymethyl,CC(C)(C)c1cccc(C(=O)OCCO)c1,CC(C)(C)c1cccc(C(=O)[OH+]CCO)c1,190.7
vinyl,C=CCOC(=O)c1cccc(C(C)(C)C)c1,C=CC[OH+]C(=O)c1cccc(C(C)(C)C)c1,187.8
hydroxy,CC(C)(C)c1cccc(C(=O)OCO)c1,CC(C)(C)c1cccc(C(=O)[OH+]CO)c1,184.5
acetyl,CC(=O)COC(=O)c1cccc(C(C)(C)C)c1,CC(=O)C[OH+]C(=O)c1cccc(C(C)(C)C)c1,194.7
methoxy,COCOC(=O)c1cccc(C(C)(C)C)c1,COC[OH+]C(=O)c1cccc(C(C)(C)C)c1,187.2
ethyl,CCCOC(=O)c1cccc(C(C)(C)C)c1,CCC[OH+]C(=O)c1cccc(C(C)(C)C)c1,187.8
methoxycarbonyl,COC(=O)COC(=O)c1cccc(C(C)(C)C)c1,COC(=O)C[OH+]C(=O)c1cccc(C(C)(C)C)c1,193.2
tert-butyl,CC(C)(C)COC(=O)c1cccc(C(C)(C)C)c1,CC(C)(C)C[OH+]C(=O)c1cccc(C(C)(C)C)c1,189.5
methylthio,CSCOC(=O)c1cccc(C(C)(C)C)c1,CSC[OH+]C(=O)c1cccc(C(C)(C)C)c1,187.2
cyclopropyl,CC(C)(C)c1cccc(C(=O)OCC2CC2)c1,CC(C)(C)c1cccc(C(=O)[OH+]CC2CC2)c1,190.3
formyl,CC(C)(C)c1cccc(C(=O)OCC=O)c1,CC(C)(C)c1cccc(C(=O)[OH+]CC=O)c1,189.7